**Torsional profiles (computed, gas phase, the rest relaxed at each angle, atoms numbered as in the SMILES, hydrogens last, machine-learned potential, ±0.1 kcal/mol)**

COC(=O)c1ccno1

| O2-C3-C5-C6 angle (degrees) | energy (kcal/mol) |
| --- | --- |
| -150 | 1.0 |
| -120 | 3.7 |
| -90 | 5.5 |
| -60 | 3.9 |
| -30 | 1.4 |
| 0 | 0.5 |
| 30 | 1.4 |
| 60 | 3.9 |
| 90 | 5.5 |
| 120 | 3.7 |
| 150 | 1.0 |
| 180 | 0.0 |

Cc1ccc([C@@H](C)O)cc1

| C4-C5-C6-C7 angle (degrees) | energy (kcal/mol) |
| --- | --- |
| -150 | 3.2 |
| -120 | 1.2 |
| -90 | 0.1 |
| -60 | 0.2 |
| -30 | 1.3 |
| 0 | 2.3 |
| 30 | 3.2 |
| 60 | 1.3 |
| 90 | 0.1 |
| 120 | 0.2 |
| 150 | 1.2 |
| 180 | 2.3 |

O=C=NCCF

| N3-C4-C5-F6 angle (degrees) | energy (kcal/mol) |
| --- | --- |
| -150 | 2.5 |
| -120 | 4.4 |
| -90 | 1.8 |
| -60 | 0.0 |
| -30 | 3.0 |
| 0 | 6.0 |
| 30 | 3.0 |
| 60 | 0.0 |
| 90 | 1.8 |
| 120 | 4.4 |
| 150 | 2.5 |
| 180 | 1.2 |